# Computed reaction energies (isolated molecules, 298.15 K, ±0.6 kcal/mol)

reaction: ΔH (kcal/mol)
OCCCCCBr + methane, C -> CCCBr + 1-propanol, CCCO: 2.8
OCCCCCBr + chlorine, ClCl -> OCCCCC(Cl)Br + hydrogen chloride, Cl: -27.1
OCCCCCBr -> C=CCCCO + hydrogen bromide, Br: 16.6
OCCCCCBr + methane, C -> CCCCCBr + methanol, CO: 5.6
OCCCCCCF + chlorine, ClCl -> OCC(Cl)CCCCF + hydrogen chloride, Cl: -32.3
OCCCCCCF -> O=CCCCCCF + hydrogen, [H][H]: 16.0
OCCCCCCF + methane, C -> CCCCCF + ethanol, CCO: 2.4
OCCCCCCF -> C=CCCCCF + water, O: 8.1
OCCCc1ccc(C(F)(F)F)cc1 -> O=CCCc1ccc(C(F)(F)F)cc1 + hydrogen, [H][H]: 17.3
OCCCc1ccc(C(F)(F)F)cc1 + chlorine, ClCl -> OCCC(Cl)c1ccc(C(F)(F)F)cc1 + hydrogen chloride, Cl: -29.5
OCCCc1ccc(C(F)(F)F)cc1 + chlorine, ClCl -> OCCCc1ccc(C(F)(F)F)c(Cl)c1 + hydrogen chloride, Cl: -26.5
OCCCc1ccc(C(F)(F)F)cc1 + methane, C -> Cc1ccc(CCCO)cc1 + fluoroform, FC(F)F: 6.1
OCCCc1cccs1 -> 2-allylthiophene, C=CCc1cccs1 + water, O: 9.5
OCCCc1cccs1 + methane, C -> CCCc1cccs1 + methanol, CO: 6.1
OCCCc1cccs1 + chlorine, ClCl -> OCCCc1ccc(Cl)s1 + hydrogen chloride, Cl: -25.6
OCCCc1cccs1 + chlorine, ClCl -> OC(Cl)CCc1cccs1 + hydrogen chloride, Cl: -34.9
SCCCCc1ccccc1 + chlorine, ClCl -> SCCCC(Cl)c1ccccc1 + hydrogen chloride, Cl: -30.1
SCCCCc1ccccc1 + nitric acid, O[N+](=O)[O-] -> O=[N+]([O-])c1ccc(CCCCS)cc1 + water, O: -30.9
SCCCCc1ccccc1 + chlorine, ClCl -> SCCCCc1ccccc1Cl + hydrogen chloride, Cl: -30.0
SCCCCc1ccccc1 + methane, C -> CCCCS + toluene, Cc1ccccc1: 3.1
[N-]=[N+]=CCCCBr + ammonia, N -> [N-]=[N+]=CCCCN + hydrogen bromide, Br: 5.7
[N-]=[N+]=CCCCBr + hydrogen chloride, Cl -> [N-]=[N+]=CCCCCl + hydrogen bromide, Br: 2.2
[N-]=[N+]=CCCCBr + chlorine, ClCl -> [N-]=[N+]=CC(Cl)CCBr + hydrogen chloride, Cl: -30.9
[N-]=[N+]=CCCCBr + methane, C -> diazomethane, C=[N+]=[N-] + CCCCBr: 3.1
[N-]=[N+]=CCCCC1CC1 + methane, C -> methylcyclopropane, CC1CC1 + CCCC=[N+]=[N-]: 3.1
[N-]=[N+]=CCCCC1CC1 + hydrogen, [H][H] -> CCCCCCC=[N+]=[N-]: -35.9
[N-]=[N+]=CCCCC1CC1 + chlorine, ClCl -> [N-]=[N+]=CC(Cl)CCC1CC1 + hydrogen chloride, Cl: -31.7
[N-]=[N+]=CCCCC1CC1 + methane, C -> ethylcyclopropane, CCC1CC1 + CCC=[N+]=[N-]: 3.4
[N-]=[N+]=CCCCF + chlorine, ClCl -> [N-]=[N+]=CCC(Cl)CF + hydrogen chloride, Cl: -30.1
[N-]=[N+]=CCCCF + methane, C -> CCC=[N+]=[N-] + CCF: 2.8
[N-]=[N+]=CCCCF + methane, C -> CCCC=[N+]=[N-] + fluoromethane, CF: 6.1
[N-]=[N+]=CCCCF + chlorine, ClCl -> [N-]=[N+]=CCCC(F)Cl + hydrogen chloride, Cl: -31.3
[N-]=[N+]=NC(=O)CCCCl + chlorine, ClCl -> [N-]=[N+]=NC(=O)C(Cl)CCCl + hydrogen chloride, Cl: -25.5
[N-]=[N+]=NC(=O)CCCCl + water, O -> [N-]=[N+]=NC(=O)CCCO + hydrogen chloride, Cl: 6.4
[N-]=[N+]=NC(=O)CCCCl + acetylene, C#C -> O=C(CCCCl)n1ccnn1: -59.9
[N-]=[N+]=NC(=O)CCCCl -> O=C=NCCCCl + nitrogen, N#N: -53.4
[N-]=[N+]=NC(=O)CCC[N+](=O)[O-] + hydrogen, [H][H] -> NC(=O)CCC[N+](=O)[O-] + nitrogen, N#N: -83.9
[N-]=[N+]=NC(=O)CCC[N+](=O)[O-] + 3 hydrogen, [H][H] -> [N-]=[N+]=NC(=O)CCCN + 2 water, O: -102.8
[N-]=[N+]=NC(=O)CCC[N+](=O)[O-] + chlorine, ClCl -> [N-]=[N+]=NC(=O)C(Cl)CC[N+](=O)[O-] + hydrogen chloride, Cl: -24.8
[N-]=[N+]=NC(=O)CCC[N+](=O)[O-] + methane, C -> CC(=O)N=[N+]=[N-] + CCC[N+](=O)[O-]: 2.7
[N-]=[N+]=NCCCBr + ammonia, N -> [N-]=[N+]=NCCCN + hydrogen bromide, Br: 5.4
[N-]=[N+]=NCCCBr + methane, C -> bromoethane, CCBr + CCN=[N+]=[N-]: 2.9
[N-]=[N+]=NCCCBr + acetylene, C#C -> BrCCCn1ccnn1: -67.1
[N-]=[N+]=NCCCBr + chlorine, ClCl -> [N-]=[N+]=NCCC(Cl)Br + hydrogen chloride, Cl: -26.3
[N-]=[N+]=NCCCC1CC1 + methane, C -> CCCC1CC1 + methyl azide, CN=[N+]=[N-]: 5.2
[N-]=[N+]=NCCCC1CC1 + chlorine, ClCl -> [N-]=[N+]=NC(Cl)CCC1CC1 + hydrogen chloride, Cl: -31.3
[N-]=[N+]=NCCCC1CC1 + hydrogen, [H][H] -> CC(C)CCCN=[N+]=[N-]: -37.1
[N-]=[N+]=NCCCC1CC1 + hydrogen, [H][H] -> CCCCCCN=[N+]=[N-]: -35.7